## Conformers (computed, isolated molecules, atoms numbered as in the SMILES, hydrogens last, machine-learned potential, ±0.1 kcal/mol)

### C=C[C@@](O)(C#N)Cc1ccco1

conformer: shape, ΔE (kcal/mol)
1: C1-C2-C3-O4 -128°; C2-C3-O4-H16 -162°; C2-C3-C7-C8 -179°; C3-C7-C8-C9 111°, 0.00
2: C1-C2-C3-O4 7°; C2-C3-O4-H16 -167°; C2-C3-C7-C8 -174°; C3-C7-C8-C9 117°, 0.09
3: C1-C2-C3-O4 9°; C2-C3-O4-H16 59°; C2-C3-C7-C8 -58°; C3-C7-C8-C9 -90°, 1.20
4: C1-C2-C3-O4 -122°; C2-C3-O4-H16 56°; C2-C3-C7-C8 -62°; C3-C7-C8-C9 97°, 1.21

### C=CC[C@@](C)(O)C#N

1: C1-C2-C3-C4 106°; C2-C3-C4-C5 -179°; C3-C4-O6-H17 46°, 0.00
2: C1-C2-C3-C4 -118°; C2-C3-C4-C5 63°; C3-C4-O6-H17 58°, 1.70
3: C1-C2-C3-C4 -99°; C2-C3-C4-C5 -173°; C3-C4-O6-H17 62°, 1.80
4: C1-C2-C3-C4 124°; C2-C3-C4-C5 -58°; C3-C4-O6-H17 62°, 2.18
5: C1-C2-C3-C4 119°; C2-C3-C4-C5 177°; C3-C4-O6-H17 -180°, 2.55

### C=CC[C@@](O)(C#N)C(C)(C)C

1: C1-C2-C3-C4 106°; C2-C3-C4-O5 -59°; C3-C4-O5-H17 43°; C3-C4-C8-C9 60°, 0.00
2: C1-C2-C3-C4 -97°; C2-C3-C4-O5 -50°; C3-C4-O5-H17 60°; C3-C4-C8-C9 64°, 2.00
3: C1-C2-C3-C4 120°; C2-C3-C4-O5 -63°; C3-C4-O5-H17 172°; C3-C4-C8-C9 -66°, 2.61
4: C1-C2-C3-C4 -20°; C2-C3-C4-O5 -53°; C3-C4-O5-H17 41°; C3-C4-C8-C9 -180°, 3.00
5: C1-C2-C3-C4 -133°; C2-C3-C4-O5 -172°; C3-C4-O5-H17 175°; C3-C4-C8-C9 168°, 3.17

### C=CC[C@@](O)(C#N)C[C@@H]1CO1

1: C1-C2-C3-C4 123°; C2-C3-C4-O5 60°; C3-C4-O5-H17 -159°; C3-C4-C8-C9 174°; C4-C8-C9-C10 31°; hydrogen bond O5-H···O11 1.86 Å, 0.00
2: C1-C2-C3-C4 105°; C2-C3-C4-O5 -59°; C3-C4-O5-H17 45°; C3-C4-C8-C9 -178°; C4-C8-C9-C10 -91°, 0.58
3: C1-C2-C3-C4 -124°; C2-C3-C4-O5 -179°; C3-C4-O5-H17 -82°; C3-C4-C8-C9 53°; C4-C8-C9-C10 123°; hydrogen bond O5-H···O11 1.96 Å, 0.64
4: C1-C2-C3-C4 105°; C2-C3-C4-O5 -58°; C3-C4-O5-H17 45°; C3-C4-C8-C9 -62°; C4-C8-C9-C10 -89°, 1.02
5: C1-C2-C3-C4 117°; C2-C3-C4-O5 56°; C3-C4-O5-H17 57°; C3-C4-C8-C9 -67°; C4-C8-C9-C10 147°, 1.54

### C=CC[C@@](O)(C#N)C[C@H]1CO1

1: C1-C2-C3-C4 -117°; C2-C3-C4-O5 -174°; C3-C4-O5-H17 -159°; C3-C4-C8-C9 -176°; C4-C8-C9-C10 -131°; hydrogen bond O5-H···O11 1.97 Å, 0.00
2: C1-C2-C3-C4 121°; C2-C3-C4-O5 64°; C3-C4-O5-H17 -161°; C3-C4-C8-C9 -173°; C4-C8-C9-C10 -128°; hydrogen bond O5-H···O11 1.96 Å, 0.28
3: C1-C2-C3-C4 105°; C2-C3-C4-O5 -59°; C3-C4-O5-H17 43°; C3-C4-C8-C9 59°; C4-C8-C9-C10 -152°, 0.57
4: C1-C2-C3-C4 -120°; C2-C3-C4-O5 -57°; C3-C4-O5-H17 -160°; C3-C4-C8-C9 -175°; C4-C8-C9-C10 -130°; hydrogen bond O5-H···O11 1.97 Å, 0.71
5: C1-C2-C3-C4 -102°; C2-C3-C4-O5 69°; C3-C4-O5-H17 -160°; C3-C4-C8-C9 -173°; C4-C8-C9-C10 -131°; hydrogen bond O5-H···O11 1.98 Å, 1.74